Calculated forces (±0.014 nN), one bond to hydrogen stretched or pressed. Atoms in the order of the SMILES, hydrogens last

| molecule | bond | relaxed length (pm) | length (pm) | force on H, away from its neighbour (nN) | energy above the relaxed shape (zJ) |
| --- | --- | --- | --- | --- | --- |
| C[Si](C)(C)C=C=CC(=O)O | C3–H14 | 109.1 | 100.5 | 5.916 | 24 |
| C=C(C)c1ccc(C(=O)OC)s1 | C3–H15 | 108.7 | 141.3 | -7.320 | 161 |